# Electron affinities of radicals, calculated (gas phase, 298.15 K, ±0.5 kcal/mol)

| radical | anion | electron affinity (kcal/mol) |
| --- | --- | --- |
| CS[C](N)C(=O)OC[N+](=O)[O-] | CS[C-](N)C(=O)OC[N+](=O)[O-] | 43.3 |